# Reaction enthalpies from bond strengths, computed (gas phase, 298.15 K, bond dissociation enthalpies in kJ/mol, from a machine-learned potential, ±2 kJ/mol)

C=C(C=CC(C)(C)C)C(F)F + bromine (BrBr) -> FC(F)Br + C=C(Br)C=CC(C)(C)C
Broken: C-C in C=C(C=CC(C)(C)C)C(F)F 397.7, Br-Br in bromine (BrBr) 192.5
Formed: C-Br in FC(F)Br 292.7, C-Br in C=C(Br)C=CC(C)(C)C 303.0
ΔH = 590.2 - 595.7 = -5.5 kJ/mol

c1ccc(-c2ccsc2)cc1 + chlorine (ClCl) -> Clc1cscc1-c1ccccc1 + hydrogen chloride (Cl)
Broken: C-H in c1ccc(-c2ccsc2)cc1 481.6, Cl-Cl in chlorine (ClCl) 242.0
Formed: C-Cl in Clc1cscc1-c1ccccc1 404.9, H-Cl in hydrogen chloride (Cl) 431.1
ΔH = 723.6 - 836.0 = -112.4 kJ/mol